## Bond strengths of c1cnc2c(c1)CCCC1NCNC21 (computed, gas phase, 298.15 K, from a machine-learned potential, ±0.03 eV)

{"bond": "C-H", "radicals_formed": "c1cnc2c(c1)CCCC1NCN[C]21 + hydrogen atom ([H])", "bond_dissociation_enthalpy_ev": 3.460}
{"bond": "C-H", "radicals_formed": "[CH]1CCC2NCNC2c2ncccc21 + hydrogen atom ([H])", "bond_dissociation_enthalpy_ev": 3.956}
{"bond": "C-H", "radicals_formed": "[CH]1NC2CCCc3cccnc3C2N1 + hydrogen atom ([H])", "bond_dissociation_enthalpy_ev": 3.966}
{"bond": "N-H", "radicals_formed": "c1cnc2c(c1)CCCC1[N]CNC21 + hydrogen atom ([H])", "bond_dissociation_enthalpy_ev": 4.013}
{"bond": "C-H", "radicals_formed": "c1cnc2c(c1)CCC[C]1NCNC12 + hydrogen atom ([H])", "bond_dissociation_enthalpy_ev": 4.024}
{"bond": "N-H", "radicals_formed": "c1cnc2c(c1)CCCC1NC[N]C21 + hydrogen atom ([H])", "bond_dissociation_enthalpy_ev": 4.190}
{"bond": "C-H", "radicals_formed": "[CH]1Cc2cccnc2C2NCNC2C1 + hydrogen atom ([H])", "bond_dissociation_enthalpy_ev": 4.273}
{"bond": "C-H", "radicals_formed": "[CH]1CCc2cccnc2C2NCNC12 + hydrogen atom ([H])", "bond_dissociation_enthalpy_ev": 4.295}
{"bond": "C-H", "radicals_formed": "[c]1ccc2c(n1)C1NCNC1CCC2 + hydrogen atom ([H])", "bond_dissociation_enthalpy_ev": 4.679}
{"bond": "C-H", "radicals_formed": "[c]1ccnc2c1CCCC1NCNC21 + hydrogen atom ([H])", "bond_dissociation_enthalpy_ev": 4.853}
{"bond": "C-H", "radicals_formed": "[c]1cnc2c(c1)CCCC1NCNC21 + hydrogen atom ([H])", "bond_dissociation_enthalpy_ev": 4.920}